Vibrations (calculated, gas phase, harmonic):

**C=C[C@H](CC)OC(=O)CCC#N, C9H13NO2**

Vibrational wavenumbers, cm⁻¹: 33, 38, 62, 75, 84, 94, 119, 171, 202, 227, 275, 322, 346, 366, 382, 452, 505, 542, 589, 688, 725, 778, 790, 890, 923, 961, 964, 980, 980, 1014, 1046, 1058, 1084, 1111, 1162, 1198, 1210, 1219, 1292, 1315, 1319, 1321, 1326, 1367, 1399, 1418, 1423, 1470, 1472, 1482, 1487, 1507, 1516, 1696, 1790, 2300, 3042, 3044, 3070, 3082, 3086, 3096, 3113, 3119, 3130, 3136, 3147, 3158, 3244
Zero-point energy: 544.5 kJ/mol
Entropy at 298.15 K (vibrations below 60 cm^-1 counted as 60): 495.0 J/(mol K)
Rotational constants (GHz): 1.654, 0.410, 0.357

**CO[C@H](C=O)[P@](C)O[C@@H](Cc1noc(Br)n1)S(=O)(=O)CNC(C)=O, C11H17BrN3O7PS**

Vibrational wavenumbers, cm⁻¹: 15, 21, 32, 33, 34, 48, 48, 57, 74, 82, 92, 96, 104, 110, 134, 141, 162, 171, 194, 202, 209, 220, 231, 242, 256, 283, 295, 306, 324, 336, 364, 385, 404, 423, 449, 462, 481, 491, 503, 558, 569, 606, 648, 659, 670, 677, 711, 716, 744, 790, 844, 862, 881, 899, 914, 968, 976, 992, 1001, 1002, 1014, 1026, 1066, 1068, 1091, 1121, 1154, 1161, 1165, 1182, 1188, 1192, 1222, 1223, 1238, 1278, 1300, 1316, 1316, 1331, 1342, 1370, 1375, 1389, 1399, 1406, 1449, 1461, 1475, 1481, 1483, 1488, 1494, 1499, 1524, 1533, 1556, 1601, 1745, 1772, 2952, 3010, 3017, 3027, 3035, 3056, 3058, 3067, 3112, 3126, 3131, 3134, 3145, 3153, 3155, 3170, 3636
Zero-point energy: 787.6 kJ/mol
Entropy at 298.15 K (vibrations below 60 cm^-1 counted as 60): 765.8 J/(mol K)
Rotational constants (GHz): 0.249, 0.093, 0.080